## Calculated electron affinities of radicals (gas phase, 298.15 K, ±1.9 kJ/mol)

radical	anion	electron affinity (kJ/mol)
CN(C)[CH]C(N)=O	CN(C)[CH-]C(N)=O	114
CN(C)CC([NH])=O	CN(C)CC([NH-])=O	283
[CH2]C(=O)C(=O)OC	[CH2-]C(=O)C(=O)OC	219
COC(=O)[CH]B(O)O	COC(=O)[CH-]B(O)O	249
COC(=O)CB([O])O	COC(=O)CB([O-])O	337
COC(=O)[CH]Br	COC(=O)[CH-]Br	191
COC(=O)[CH]C(C)(C)C	COC(=O)[CH-]C(C)(C)C	161
COC(=O)[CH]C1CCC1	COC(=O)[CH-]C1CCC1	158
COC(=O)[CH]CC(C)=O	COC(=O)[CH-]CC(C)=O	196
COC(=O)C[CH]C(C)=O	COC(=O)C[CH-]C(C)=O	184
[CH2]C(=O)CCC(=O)OC	[CH2-]C(=O)CCC(=O)OC	194